# Computed conformers (isolated molecules, atoms numbered as in the SMILES, hydrogens last, machine-learned potential, ±0.4 kJ/mol)

## CS[C@H]1C[N@]1S(C)(=O)=O

conformer,shape,ΔE (kJ/mol)
1,C1-S2-C3-C4 -144°; C4-N5-S6-C7 102°,0.00
2,C1-S2-C3-C4 -147°; C4-N5-S6-C7 -169°,4.41
3,C1-S2-C3-C4 92°; C4-N5-S6-C7 -166°,8.41

## CS[C@H]1C[N@]1[SiH3]

conformer,shape,ΔE (kJ/mol)
1,C1-S2-C3-C4 -140°,0.00
2,C1-S2-C3-C4 91°,4.74